**Enthalpies of homolysis, calculated (gas phase, 298.15 K, ±0.5 kcal/mol)**

CCC1CCC=CC1C

bond,radicals formed,enthalpy of homolysis (kcal/mol)
C-H,CCC1CC[C]=CC1C + [H],109.2
C-H,CCC1CCC=[C]C1C + [H],109.2
C-H,[CH2]C1C=CCCC1CC + [H],101.6
C-H,[CH2]CC1CCC=CC1C + [H],100.7
C-H,CCC1[CH]CC=CC1C + [H],98.7
C-H,C[CH]C1CCC=CC1C + [H],97.7
C-H,CC[C]1CCC=CC1C + [H],97.0
C-C,[CH3] + [CH2]C1CCC=CC1C,88.4
C-C,[CH2]C + CC1[CH]CCC=C1,87.0
C-H,CCC1C[CH]C=CC1C + [H],83.9
C-H,CCC1CCC=C[C]1C + [H],81.9
C-C,CCC1[CH]C=CCC1 + [CH3],73.1

CN(C)C1C=CCCC1

bond,radicals formed,enthalpy of homolysis (kcal/mol)
C-H,CN(C)C1[C]=CCCC1 + [H],109.3
C-H,CN(C)C1C=[C]CCC1 + [H],108.9
C-H,CN(C)C1[CH]CCC=C1 + [H],99.0
C-H,CN(C)C1C=CC[CH]C1 + [H],98.5
C-H,[CH2]N(C)C1C=CCCC1 + [H],91.2
C-H,CN(C)C1C=C[CH]CC1 + [H],84.0
C-H,CN(C)[C]1C=CCCC1 + [H],77.6
C-N,[CH3] + C[N]C1C=CCCC1,77.5
C-N,C[N]C + [CH]1C=CCCC1,62.7

CN(C)C1CC=CCC1

bond,radicals formed,enthalpy of homolysis (kcal/mol)
C-H,CN(C)C1CC=[C]CC1 + [H],109.8
C-H,CN(C)C1C[C]=CCC1 + [H],108.8
C-H,CN(C)C1[CH]CC=CC1 + [H],98.7
C-H,CN(C)[C]1CC=CCC1 + [H],91.8
C-H,[CH2]N(C)C1CC=CCC1 + [H],91.2
C-H,CN(C)C1C[CH]C=CC1 + [H],84.0
C-H,CN(C)C1[CH]C=CCC1 + [H],83.8
C-N,C[N]C + [CH]1CC=CCC1,77.5
C-N,[CH3] + C[N]C1CC=CCC1,76.4

COC1C=CCCC1

bond,radicals formed,enthalpy of homolysis (kcal/mol)
C-H,COC1[C]=CCCC1 + [H],109.5
C-H,COC1C=[C]CCC1 + [H],109.3
C-H,COC1[CH]CCC=C1 + [H],99.7
C-H,COC1C=CC[CH]C1 + [H],98.7
C-H,[CH2]OC1C=CCCC1 + [H],95.4
C-H,COC1C=C[CH]CC1 + [H],84.0
C-O,[CH3] + [O]C1C=CCCC1,82.7
C-H,CO[C]1C=CCCC1 + [H],78.9
C-O,C[O] + [CH]1C=CCCC1,70.3

COC1CCC=CC1S

bond,radicals formed,enthalpy of homolysis (kcal/mol)
C-H,COC1CCC=[C]C1S + [H],110.7
C-H,COC1CC[C]=CC1S + [H],109.8
C-H,COC1[CH]CC=CC1S + [H],99.6
C-H,[CH2]OC1CCC=CC1S + [H],95.6
C-H,CO[C]1CCC=CC1S + [H],93.9
S-H,COC1CCC=CC1[S] + [H],87.3
C-O,C[O] + SC1[CH]CCC=C1,85.0
C-H,COC1C[CH]C=CC1S + [H],84.0
C-O,[CH3] + [O]C1CCC=CC1S,83.7
C-H,COC1CCC=C[C]1S + [H],80.8
C-S,COC1[CH]C=CCC1 + [SH],60.7

COCC1C=CCCC1

bond,radicals formed,enthalpy of homolysis (kcal/mol)
C-H,COCC1[C]=CCCC1 + [H],109.3
C-H,COCC1C=[C]CCC1 + [H],109.1
C-H,COCC1[CH]CCC=C1 + [H],99.1
C-H,COCC1C=CC[CH]C1 + [H],98.5
C-H,[CH2]OCC1C=CCCC1 + [H],96.1
C-H,CO[CH]C1C=CCCC1 + [H],95.5
C-O,C[O] + [CH2]C1C=CCCC1,86.6
C-H,COCC1C=C[CH]CC1 + [H],83.8
C-O,[CH3] + [O]CC1C=CCCC1,83.7
C-H,COC[C]1C=CCCC1 + [H],82.7
C-C,[CH2]OC + [CH]1C=CCCC1,70.7